Bond dissociation enthalpies of C=CC1CCCC1C(N)=O, computed (gas phase, 298.15 K, ±0.02 eV)

bond: radicals formed, bond dissociation enthalpy (eV)
C-C: vinyl radical ([CH]=C) + NC(=O)C1[CH]CCC1, 4.296
C-C: C=CC1[CH]CCC1 + N[C]=O, 3.716
C-N: C=CC1CCCC1[C]=O + amino radical ([NH2]), 4.341
C-H: [CH]=CC1CCCC1C(N)=O + hydrogen atom ([H]), 4.826
C-H: C=[C]C1CCCC1C(N)=O + hydrogen atom ([H]), 4.687
C-H: C=C[C]1CCCC1C(N)=O + hydrogen atom ([H]), 3.609
C-H: C=CC1[CH]CCC1C(N)=O + hydrogen atom ([H]), 4.224
C-H: C=CC1C[CH]CC1C(N)=O + hydrogen atom ([H]), 4.225
C-H: C=CC1CC[CH]C1C(N)=O + hydrogen atom ([H]), 4.245
C-H: C=CC1CCC[C]1C(N)=O + hydrogen atom ([H]), 3.946
N-H: C=CC1CCCC1C([NH])=O + hydrogen atom ([H]), 4.902